## Calculated conformers (gas phase, atoms numbered as in the SMILES, hydrogens last, ±0.1 kcal/mol)

### CC(C)(C)[C@H]1C[C@@](B(O)O)([C@@H](CCO)NCO)N1

{"conformer": "1", "shape": "C1-C2-C5-C6 68°; C6-C7-B8-O9 -14°; C7-B8-O9-H31 -176°; C7-B8-O10-H32 -3°; C6-C7-C11-C12 40°; hydrogen bond O10-H···N15 1.84 Å; hydrogen bond O17-H···O14 2.01 Å", "energy_above_the_lowest_kcal_per_mol": 0.00}
{"conformer": "2", "shape": "C1-C2-C5-C6 -173°; C6-C7-B8-O9 100°; C7-B8-O9-H31 8°; C7-B8-O10-H32 177°; C6-C7-C11-C12 155°; hydrogen bond O9-H···N15 1.88 Å", "energy_above_the_lowest_kcal_per_mol": 0.07}
{"conformer": "3", "shape": "C1-C2-C5-C6 65°; C6-C7-B8-O9 132°; C7-B8-O9-H31 -3°; C7-B8-O10-H32 -178°; C6-C7-C11-C12 -63°; hydrogen bond O9-H···O14 1.84 Å; hydrogen bond N15-H···N18 2.21 Å", "energy_above_the_lowest_kcal_per_mol": 1.52}
{"conformer": "4", "shape": "C1-C2-C5-C6 69°; C6-C7-B8-O9 -6°; C7-B8-O9-H31 -176°; C7-B8-O10-H32 -4°; C6-C7-C11-C12 31°; hydrogen bond O10-H···N15 1.98 Å", "energy_above_the_lowest_kcal_per_mol": 3.96}
{"conformer": "5", "shape": "C1-C2-C5-C6 -173°; C6-C7-B8-O9 -120°; C7-B8-O9-H31 176°; C7-B8-O10-H32 3°; C6-C7-C11-C12 64°; hydrogen bond O17-H···O9 2.24 Å", "energy_above_the_lowest_kcal_per_mol": 5.14}

### O=C(O)[C@H](CO)c1ccc([N+](=O)[O-])cc1

{"conformer": "1", "shape": "O1-C2-O3-H16 0°; O1-C2-C4-C5 43°; C2-C4-C5-O6 65°; C4-C5-O6-H20 -159°; C2-C4-C7-C8 -128°", "energy_above_the_lowest_kcal_per_mol": 0.00}
{"conformer": "2", "shape": "O1-C2-O3-H16 1°; O1-C2-C4-C5 38°; C2-C4-C5-O6 175°; C4-C5-O6-H20 69°; C2-C4-C7-C8 -132°", "energy_above_the_lowest_kcal_per_mol": 0.06}
{"conformer": "3", "shape": "O1-C2-O3-H16 1°; O1-C2-C4-C5 26°; C2-C4-C5-O6 173°; C4-C5-O6-H20 173°; C2-C4-C7-C8 -133°", "energy_above_the_lowest_kcal_per_mol": 0.59}
{"conformer": "4", "shape": "O1-C2-O3-H16 0°; O1-C2-C4-C5 122°; C2-C4-C5-O6 74°; C4-C5-O6-H20 -56°; C2-C4-C7-C8 56°", "energy_above_the_lowest_kcal_per_mol": 1.11}
{"conformer": "5", "shape": "O1-C2-O3-H16 -1°; O1-C2-C4-C5 123°; C2-C4-C5-O6 -55°; C4-C5-O6-H20 178°; C2-C4-C7-C8 56°", "energy_above_the_lowest_kcal_per_mol": 1.41}

### CC(=O)O/C=N\OC(=O)Cc1cccs1

{"conformer": "1", "shape": "C1-C2-O4-C5 -179°; C2-O4-C5-N6 176°; C5-N6-O7-C8 -169°; N6-O7-C8-O9 -2°; O7-C8-C10-C11 -75°", "energy_above_the_lowest_kcal_per_mol": 0.00}
{"conformer": "2", "shape": "C1-C2-O4-C5 180°; C2-O4-C5-N6 177°; C5-N6-O7-C8 -172°; N6-O7-C8-O9 -3°; O7-C8-C10-C11 -75°", "energy_above_the_lowest_kcal_per_mol": 0.00}
{"conformer": "3", "shape": "C1-C2-O4-C5 180°; C2-O4-C5-N6 175°; C5-N6-O7-C8 -171°; N6-O7-C8-O9 -2°; O7-C8-C10-C11 -74°", "energy_above_the_lowest_kcal_per_mol": 0.05}
{"conformer": "4", "shape": "C1-C2-O4-C5 -179°; C2-O4-C5-N6 -178°; C5-N6-O7-C8 -176°; N6-O7-C8-O9 4°; O7-C8-C10-C11 -152°", "energy_above_the_lowest_kcal_per_mol": 0.81}
{"conformer": "5", "shape": "C1-C2-O4-C5 -180°; C2-O4-C5-N6 -180°; C5-N6-O7-C8 179°; N6-O7-C8-O9 -3°; O7-C8-C10-C11 164°", "energy_above_the_lowest_kcal_per_mol": 0.83}